# Bonds broken and formed (computed, isolated molecules, 298.15 K, bond dissociation enthalpies in kJ/mol, from a machine-learned potential, ±2 kJ/mol)

CC(=O)OC(N)C(=O)OCC(=O)O + Cl (hydrogen chloride) → CCl (chloromethane) + NC(OC=O)C(=O)OCC(=O)O
Broken: C-C in CC(=O)OC(N)C(=O)OCC(=O)O 399.4, Cl-H in Cl (hydrogen chloride) 431.1
Formed: C-Cl in CCl (chloromethane) 349.7, C-H in NC(OC=O)C(=O)OCC(=O)O 417.3
ΔH = 830.5 - 767.0 = 63.5 kJ/mol

C#Cc1csc(C(C)C)n1 + C (methane) → CC(C)C (isobutane) + C#Cc1cscn1
Broken: C-C in C#Cc1csc(C(C)C)n1 431.7, C-H in C (methane) 438.0
Formed: C-C in CC(C)C (isobutane) 369.2, C-H in C#Cc1cscn1 467.6
ΔH = 869.7 - 836.8 = 32.9 kJ/mol

C=CCC=CCS + OO (hydrogen peroxide) → C=CO (vinyl alcohol) + OCC=CCS
Broken: C-C in C=CCC=CCS 357.5, O-O in OO (hydrogen peroxide) 209.5
Formed: C-O in C=CO (vinyl alcohol) 458.8, C-O in OCC=CCS 330.2
ΔH = 567.0 - 789.0 = -222.0 kJ/mol